Tautomers (calculated, isolated molecules, 298.15 K, ±0.016 eV)

tautomer A: tautomer B | ΔH (A to B) (eV) | ΔG (A to B) (eV) | B at equilibrium (%)
COC1CC(=O)N(C)C1: COC1C=C(O)N(C)C1 | 1.144 | 1.170 | <1
CC1CC(S)C(=O)O1: CC1C=C(S)C(O)O1 | 0.989 | 0.966 | <1
CC1CC(S)C(=O)O1: CC1CC(=S)C(O)O1 | 1.066 | 1.060 | <1
CC1CC(S)C(=O)O1: CC1CC(S)=C(O)O1 | 0.862 | 0.850 | <1
C=CCNCC(N)=O: C=CCNCC(=N)O | 0.541 | 0.562 | <1
C=CCNCC(N)=O: C=CCNC=C(N)O | 0.957 | 0.946 | <1
Sc1cnc(S)cn1: S=C1CN=C(S)C=N1 | 1.060 | 1.053 | <1
Sc1cnc(S)cn1: S=C1CNC(=S)C=N1 | 0.745 | 0.746 | <1
Sc1cnc(S)cn1: S=c1cnc(S)c[nH]1 | 0.206 | 0.181 | <1
CCC=CS: CCCC=S | 0.048 | 0.069 | 6
O=C(CCO)NO: OCC=C(O)NO | 1.050 | 1.017 | <1
O=C(CCO)NO: OCCC(O)=NO | 0.071 | 0.066 | 7
O=C(CCO)NO: O=NC(O)CCO | 1.108 | 1.107 | <1
CCCC(=O)Br: CCC=C(O)Br | 0.863 | 0.839 | <1
CC(CC#N)CC(=O)O: CC(C=C(O)O)CC#N | 1.117 | 1.087 | <1